## Heats of reaction (computed, isolated molecules, 298.15 K, machine-learned potential, ±2 kJ/mol)

reaction: type, reaction enthalpy (kJ/mol)
CCC1CC1 (ethylcyclopropane) + ClCl (chlorine) -> CC(Cl)C1CC1 + Cl (hydrogen chloride): chlorination of a saturated carbon, -134.4
C#CCCOCN(C)C + [H][H] (hydrogen) -> C=CCCOCN(C)C: hydrogenation of the C#C bond to C=C, -167.3
C#CC1CCCC1CC + ClCl (chlorine) -> C#CC1C(Cl)CCC1CC + Cl (hydrogen chloride): chlorination of a saturated carbon, -129.3
C#CC(=O)OC (methoxycarbonylacetylene) + ClCl (chlorine) -> C#CC(=O)OCCl + Cl (hydrogen chloride): chlorination of a saturated carbon, -107.9
ON=CNc1cocn1 + ClCl (chlorine) -> ON=CNc1coc(Cl)n1 + Cl (hydrogen chloride): chlorination of the aromatic ring, -107.0
NNC1CSCN1 + OO (hydrogen peroxide) -> NNC1CS(=O)CN1 + O (water): oxidation of the sulfur atom with hydrogen peroxide, -222.2